Calculated positions (bohr), a relaxed molecule. Atoms in the order of the SMILES, hydrogens last

C1: at (5.512, -0.777, -4.240)
C2: at (4.463, -0.091, -1.649)
C3: at (1.603, 0.168, -1.623)
C4: at (0.183, -2.291, -2.276)
C5: at (-2.314, -2.210, -0.763)
C6: at (-2.311, 0.338, 0.635)
C7: at (-3.795, 0.256, 3.083)
C8: at (-4.064, 2.794, 4.332)
O9: at (-3.566, 4.809, 3.404)
O10: at (-5.000, 2.577, 6.697)
C11: at (0.497, 0.918, 0.933)
H12: at (7.565, -0.907, -4.205)
H13: at (4.776, -2.590, -4.884)
H14: at (4.992, 0.644, -5.639)
H15: at (5.311, 1.676, -1.007)
H16: at (5.004, -1.540, -0.275)
H17: at (1.064, 1.624, -2.993)
H18: at (-0.138, -2.481, -4.299)
H19: at (1.320, -3.914, -1.694)
H20: at (-3.977, -2.421, -1.960)
H21: at (-2.365, -3.746, 0.612)
H22: at (-3.132, 1.790, -0.583)
H23: at (-2.924, -1.036, 4.433)
H24: at (-5.710, -0.452, 2.770)
H25: at (-5.164, 4.278, 7.336)
H26: at (1.299, -0.295, 2.411)
H27: at (0.866, 2.878, 1.439)

Bonds of each atom but hydrogen, with their lengths:
C1: C2 2.878, H12 2.057, H13 2.060, H14 2.061
C2: C1 2.878, C3 2.872, H15 2.062, H16 2.069
C3: C2 2.872, C4 2.914, C11 2.884, H17 2.071
C4: C3 2.914, C5 2.921, H18 2.057, H19 2.065
C5: C4 2.921, C6 2.906, H20 2.060, H21 2.062
C6: C5 2.906, C7 2.864, C11 2.883, H22 2.065
C7: C6 2.864, C8 2.841, H23 2.062, H24 2.066
C8: C7 2.841, O9 2.274, O10 2.553
O9: C8 2.274
O10: C8 2.553, H25 1.824
C11: C3 2.884, C6 2.883, H26 2.073, H27 2.058

Double bond: C8=O9

SMILES: CC[C@H]1CC[C@@H](CC(=O)O)C1